Geometry and vibrations (calculated, isolated molecules, Å, at the energy minimum)

**O=C1CCC[C@H]1C1CCC1, C9H14O**

24
O=C1CCC[C@H]1C1CCC1 C9H14O
H 2.5151 -0.4419 -1.4708
C -2.7718 -0.3005 0.1759
H 3.6025 1.6474 0.3129
H 1.8328 1.1902 -1.4027
H -1.5160 0.7994 1.6125
C -1.4569 -0.0397 0.9220
H -0.5371 1.1997 -0.5777
H -2.2913 -2.2332 -0.6911
H -1.1779 -0.9258 1.4992
C -2.3474 -1.1847 -0.9953
C 2.9836 0.7587 0.4084
H 1.6779 0.5653 2.2624
H -3.5316 -0.7586 0.8049
H 1.1411 -1.1025 0.4891
H -3.1736 0.6435 -0.1961
H 1.2555 1.8786 1.1446
C 2.1338 0.3279 -0.8068
H -2.9775 -1.1327 -1.8799
C -0.9264 -0.7402 -1.3107
O -0.2843 -1.0742 -2.2766
C 1.0114 -0.0613 0.1800
C 1.6732 0.8731 1.2187
H 3.5975 -0.0646 0.7707
C -0.4325 0.1761 -0.1935

Harmonic vibrations (cm^-1): 50, 71, 120, 138, 201, 285, 323, 364, 468, 531, 564, 604, 656, 730, 787, 821, 850, 908, 914, 928, 936, 954, 959, 996, 1011, 1039, 1073, 1103, 1151, 1177, 1188, 1202, 1208, 1241, 1246, 1257, 1259, 1271, 1287, 1294, 1306, 1313, 1345, 1350, 1406, 1458, 1482, 1491, 1499, 1512, 1518, 1794, 2991, 3030, 3035, 3043, 3049, 3052, 3063, 3067, 3108, 3110, 3114, 3125, 3125, 3141
Zero-point energy: 133.9 kcal/mol
Entropy at 298.15 K (vibrations below 60 cm^-1 counted as 60): 402.2 J/(mol K)
Rotational constants (GHz): 2.618, 0.910, 0.709

**O=C1CCC[C@H]1CCl, C6H9ClO**

17
O=C1CCC[C@H]1CCl C6H9ClO
Cl -2.1592 0.1069 -1.8408
O -0.5077 2.3087 0.3967
C -0.4450 0.6014 -1.9856
H 1.0851 -1.7371 -0.6898
H 1.3538 0.6585 -0.8865
C 0.3247 0.3189 -0.7158
H 0.1249 0.8151 2.5787
C 0.3457 -1.1145 -0.1901
C -0.1879 1.1489 0.4648
H -0.4518 1.6680 -2.1890
C -0.2139 0.2712 1.7008
H -0.0371 0.0619 -2.8349
H 1.6785 -0.7422 1.4745
H 0.3645 -1.8387 1.8829
H -0.6352 -1.5682 -0.3377
H -1.2588 -0.0093 1.8599
C 0.6193 -0.9495 1.3118

Harmonic vibrations (cm^-1): 61, 90, 160, 238, 259, 413, 473, 544, 573, 642, 696, 737, 826, 887, 912, 941, 959, 1023, 1043, 1093, 1146, 1181, 1193, 1214, 1261, 1296, 1311, 1325, 1328, 1349, 1379, 1457, 1479, 1502, 1514, 1804, 3010, 3043, 3051, 3061, 3096, 3114, 3122, 3131, 3160
Zero-point energy: 88.8 kcal/mol
Entropy at 298.15 K (vibrations below 60 cm^-1 counted as 60): 370.5 J/(mol K)
Rotational constants (GHz): 2.561, 1.323, 1.095

**O=C1CCC[C@H]1CF, C6H9FO**

17
O=C1CCC[C@H]1CF C6H9FO
F 0.6229 -0.5566 -2.3777
C -0.4061 -1.1520 0.3046
H 1.2822 1.0082 -0.5680
H -1.3334 -0.9882 -2.2335
C 0.3564 1.1217 -0.0026
H 1.5040 1.1167 1.8704
H 0.0239 2.1529 -0.1015
C -0.6722 0.1143 -0.5156
O -0.9148 -2.2237 0.0922
H 0.3192 -1.3236 2.3344
H 1.5531 -1.1984 1.0807
C -0.6571 -0.1689 -1.9960
H -0.2428 1.0590 2.0753
H -1.6846 0.4380 -0.2496
C 0.5806 -0.8204 1.4072
H -0.9167 0.7144 -2.5779
C 0.5854 0.7068 1.4576

Harmonic vibrations (cm^-1): 65, 102, 171, 250, 271, 437, 485, 551, 590, 675, 718, 834, 886, 911, 944, 977, 983, 1028, 1091, 1130, 1178, 1186, 1196, 1236, 1280, 1309, 1311, 1335, 1349, 1376, 1420, 1458, 1502, 1510, 1515, 1805, 3027, 3043, 3050, 3062, 3067, 3115, 3122, 3126, 3131
Zero-point energy: 89.8 kcal/mol
Entropy at 298.15 K (vibrations below 60 cm^-1 counted as 60): 361.3 J/(mol K)
Rotational constants (GHz): 2.839, 1.887, 1.380

**O=C1CCC[C@H]1Cc1ccccc1, C12H14O**

27
O=C1CCC[C@H]1Cc1ccccc1 C12H14O
H 3.1123 -0.1742 -2.2709
H 0.8614 0.8255 -2.1174
C 2.9780 0.3318 1.0725
H -0.5205 2.2718 1.0146
C 1.7071 0.8905 1.1542
H -0.6375 2.3163 -0.7406
H -1.0928 -2.1489 -1.0666
C -0.4548 1.6618 0.1124
C -1.4827 -0.4931 1.1925
C -2.3536 -1.6180 0.6164
H 4.4779 -0.4856 -0.2297
H -3.4092 -1.3835 0.7645
C 3.4875 -0.0587 -0.1606
C -2.0189 -1.5996 -0.8742
O -1.6219 0.3488 -2.2737
C -1.5705 0.6145 0.1427
C 0.9268 1.0717 0.0121
H -0.4502 -0.8378 1.2777
H -2.7836 -1.9934 -1.5390
C 1.4506 0.6803 -1.2222
H 3.5714 0.2102 1.9679
C -1.7225 -0.1422 -1.1753
H -2.5248 1.1400 0.2711
H -2.1586 -2.5802 1.0839
H 1.3180 1.2003 2.1162
C 2.7196 0.1175 -1.3068
H -1.8085 -0.1658 2.1783

Harmonic vibrations (cm^-1): 36, 48, 84, 102, 184, 209, 246, 353, 385, 414, 457, 493, 525, 555, 600, 628, 661, 710, 717, 771, 806, 830, 866, 891, 914, 938, 942, 957, 993, 1008, 1018, 1022, 1029, 1052, 1081, 1109, 1145, 1173, 1181, 1192, 1202, 1217, 1238, 1258, 1286, 1309, 1322, 1342, 1347, 1350, 1369, 1385, 1456, 1487, 1489, 1501, 1514, 1534, 1631, 1654, 1796, 3004, 3038, 3047, 3048, 3052, 3096, 3106, 3116, 3127, 3166, 3181, 3190, 3198, 3207
Zero-point energy: 145.2 kcal/mol
Entropy at 298.15 K (vibrations below 60 cm^-1 counted as 60): 438.5 J/(mol K)
Rotational constants (GHz): 1.433, 0.554, 0.508

**O=C1CCC[C@H]1Cl, C5H7ClO**

14
O=C1CCC[C@H]1Cl C5H7ClO
O -0.4746 0.5229 2.4501
H -1.9157 -0.9920 0.7575
C -0.8821 -0.8311 0.4725
H 0.9430 0.8911 -1.7684
C 0.7920 0.9879 0.4181
Cl 0.0047 -2.3488 0.8297
H -1.3795 0.3683 -1.2070
C -0.2096 0.2646 1.3064
H -0.7283 -1.2082 -1.6705
H 1.7652 1.0271 0.9016
C 0.7638 0.2402 -0.9168
H 1.5184 -0.5443 -0.9277
H 0.4382 2.0151 0.3128
C -0.6355 -0.3928 -0.9582

Harmonic vibrations (cm^-1): 71, 183, 191, 332, 458, 519, 593, 617, 714, 815, 836, 893, 915, 978, 1036, 1064, 1133, 1186, 1191, 1243, 1267, 1275, 1313, 1348, 1353, 1456, 1486, 1510, 1811, 3042, 3060, 3079, 3124, 3128, 3136, 3150
Zero-point energy: 70.8 kcal/mol
Entropy at 298.15 K (vibrations below 60 cm^-1 counted as 60): 342.5 J/(mol K)
Rotational constants (GHz): 2.822, 2.191, 1.524

**O=C1CCC[C@H]1c1ccc(Cl)cc1, C11H11ClO**

24
O=C1CCC[C@H]1c1ccc(Cl)cc1 C11H11ClO
O -1.1679 -2.2644 -0.1968
C -1.0320 2.8282 -0.4872
C -0.1345 1.7761 -0.3289
C -2.3235 2.6928 -0.0047
C -1.8207 0.4894 0.7893
C 1.1935 -2.6427 -0.6155
H 1.8353 -0.0157 -1.0702
H 1.1652 -2.6188 -1.7076
H 0.8720 1.8956 -0.7027
C -0.0283 -1.8820 -0.1255
C 2.3840 -1.8491 -0.0814
Cl -3.4491 3.9953 -0.1983
H -3.7374 1.4408 1.0073
H 1.1455 -3.6844 -0.3082
C -2.7274 1.5285 0.6360
C 1.8642 -0.4080 -0.0511
H -0.7319 3.7427 -0.9767
H 2.4800 0.2593 0.5485
C -0.5136 0.5951 0.3050
H -2.1353 -0.4210 1.2778
H 3.2781 -1.9599 -0.6898
C 0.4416 -0.5513 0.4879
H 0.5143 -0.7733 1.5614
H 2.6278 -2.1732 0.9315

Harmonic vibrations (cm^-1): 38, 54, 81, 133, 177, 241, 274, 303, 349, 407, 416, 475, 494, 537, 558, 608, 642, 680, 733, 740, 826, 838, 852, 874, 923, 939, 963, 970, 981, 1022, 1036, 1075, 1120, 1122, 1151, 1166, 1191, 1204, 1228, 1236, 1296, 1300, 1310, 1319, 1334, 1349, 1372, 1433, 1458, 1502, 1514, 1534, 1618, 1647, 1802, 2988, 3042, 3048, 3055, 3112, 3119, 3128, 3196, 3203, 3214, 3217
Zero-point energy: 121.2 kcal/mol
Entropy at 298.15 K (vibrations below 60 cm^-1 counted as 60): 441.8 J/(mol K)
Rotational constants (GHz): 2.081, 0.325, 0.293